# Conformers (computed, gas phase, atoms numbered as in the SMILES, hydrogens last, ±0.4 kJ/mol)

## CO/C(C)=C/[S@@](C)=O

{"conformer": "1", "shape": "C1-O2-C3-C4 178°; C3-C5-S6-C7 131°", "relative_energy_kj_per_mol": 0.00}
{"conformer": "2", "shape": "C1-O2-C3-C4 178°; C3-C5-S6-C7 -84°", "relative_energy_kj_per_mol": 7.95}
{"conformer": "3", "shape": "C1-O2-C3-C4 21°; C3-C5-S6-C7 134°", "relative_energy_kj_per_mol": 19.05}
{"conformer": "4", "shape": "C1-O2-C3-C4 28°; C3-C5-S6-C7 -124°", "relative_energy_kj_per_mol": 23.16}

## CO/C(C)=C\[S@@](C)=O

{"conformer": "1", "shape": "C1-O2-C3-C4 -35°; C3-C5-S6-C7 83°", "relative_energy_kj_per_mol": 0.00}
{"conformer": "2", "shape": "C1-O2-C3-C4 72°; C3-C5-S6-C7 -70°", "relative_energy_kj_per_mol": 8.24}

## N[C@@H](C(=O)O)[C@@H]1NCCCO1

{"conformer": "1", "shape": "H12-N1-C2-C3 149°; N1-C2-C3-O4 171°; C2-C3-O5-H15 2°; N1-C2-C6-N7 69°; C2 on C6 equatorial; hydrogen bond N1-H···O11 2.22 Å; hydrogen bond O5-H···N1 1.89 Å", "relative_energy_kj_per_mol": 0.00}
{"conformer": "2", "shape": "H12-N1-C2-C3 -167°; N1-C2-C3-O4 49°; C2-C3-O5-H15 -178°; N1-C2-C6-N7 -177°; C2 on C6 equatorial", "relative_energy_kj_per_mol": 1.14}
{"conformer": "3", "shape": "H12-N1-C2-C3 -86°; N1-C2-C3-O4 155°; C2-C3-O5-H15 8°; N1-C2-C6-N7 -76°; C2 on C6 equatorial; hydrogen bond O5-H···N1 1.92 Å; hydrogen bond N7-H···O4 2.24 Å", "relative_energy_kj_per_mol": 2.10}
{"conformer": "4", "shape": "H12-N1-C2-C3 -60°; N1-C2-C3-O4 -124°; C2-C3-O5-H15 180°; N1-C2-C6-N7 -175°; C2 on C6 equatorial", "relative_energy_kj_per_mol": 4.89}
{"conformer": "5", "shape": "H12-N1-C2-C3 177°; N1-C2-C3-O4 12°; C2-C3-O5-H15 -178°; N1-C2-C6-N7 55°; C2 on C6 equatorial", "relative_energy_kj_per_mol": 6.57}

## N[C@@H](C(=O)O)[C@H]1NCCCO1

{"conformer": "1", "shape": "H12-N1-C2-C3 45°; N1-C2-C3-O4 -18°; C2-C3-O5-H15 -11°; N1-C2-C6-N7 169°; C2 on C6 equatorial; hydrogen bond O5-H···N7 1.80 Å", "relative_energy_kj_per_mol": 0.00}
{"conformer": "2", "shape": "H12-N1-C2-C3 158°; N1-C2-C3-O4 160°; C2-C3-O5-H15 5°; N1-C2-C6-N7 -59°; hydrogen bond O5-H···N1 1.91 Å", "relative_energy_kj_per_mol": 14.02}
{"conformer": "3", "shape": "H12-N1-C2-C3 23°; N1-C2-C3-O4 -15°; C2-C3-O5-H15 179°; N1-C2-C6-N7 38°; C2 on C6 equatorial; hydrogen bond N1-H···O4 2.16 Å", "relative_energy_kj_per_mol": 17.25}
{"conformer": "4", "shape": "H12-N1-C2-C3 161°; N1-C2-C3-O4 123°; C2-C3-O5-H15 180°; N1-C2-C6-N7 39°; C2 on C6 equatorial", "relative_energy_kj_per_mol": 20.21}
{"conformer": "5", "shape": "H12-N1-C2-C3 -172°; N1-C2-C3-O4 8°; C2-C3-O5-H15 -9°; N1-C2-C6-N7 44°; C2 on C6 equatorial; hydrogen bond O5-H···O11 1.87 Å", "relative_energy_kj_per_mol": 21.79}

## CC(=O)c1ccc(C)s1

{"conformer": "1", "shape": "C1-C2-C4-C5 -1°", "relative_energy_kj_per_mol": 0.00}
{"conformer": "2", "shape": "C1-C2-C4-C5 -180°", "relative_energy_kj_per_mol": 3.42}

## Nc1ccc([C@@H](O)/C=C/c2ccc(Cl)cc2)cc1

{"conformer": "1", "shape": "H19-N1-C2-C3 27°; C4-C5-C6-O7 116°; C5-C6-O7-H24 -42°; C5-C6-C8-C9 -119°; C8-C9-C10-C11 166°", "relative_energy_kj_per_mol": 0.00}
{"conformer": "2", "shape": "H19-N1-C2-C3 -26°; C4-C5-C6-O7 -63°; C5-C6-O7-H24 -42°; C5-C6-C8-C9 -119°; C8-C9-C10-C11 -4°", "relative_energy_kj_per_mol": 0.06}
{"conformer": "3", "shape": "H19-N1-C2-C3 27°; C4-C5-C6-O7 -21°; C5-C6-O7-H24 172°; C5-C6-C8-C9 121°; C8-C9-C10-C11 13°", "relative_energy_kj_per_mol": 1.90}
{"conformer": "4", "shape": "H19-N1-C2-C3 -26°; C4-C5-C6-O7 136°; C5-C6-O7-H24 -54°; C5-C6-C8-C9 14°; C8-C9-C10-C11 12°", "relative_energy_kj_per_mol": 1.99}
{"conformer": "5", "shape": "H19-N1-C2-C3 27°; C4-C5-C6-O7 135°; C5-C6-O7-H24 -45°; C5-C6-C8-C9 115°; C8-C9-C10-C11 175°", "relative_energy_kj_per_mol": 3.03}